## Reaction enthalpies from bond strengths (computed, isolated molecules, 298.15 K, bond dissociation enthalpies in kJ/mol, ±2 kJ/mol)

CC(C=O)CC(C)(C)C + F (hydrogen fluoride) → CC(C)(C)CC(C=O)CF + [H][H] (hydrogen): ΔH 92.0 kJ/mol
  broken: C-H in CC(C=O)CC(C)(C)C 423.6, F-H in F (hydrogen fluoride) 570.3
  formed: C-F in CC(C)(C)CC(C=O)CF 466.5, H-H in [H][H] (hydrogen) 435.4